**Isomers, calculated (gas phase, 298.15 K)**

C11H12NP (±0.6 kcal/mol):

isomer	ΔH relative to the lowest isomer listed (kcal/mol)
CP(C)c1cnc2ccccc2c1	0.0
CP(C)c1cccc2cnccc12	1.9

C6H10N2O3 (±0.2 kcal/mol):

isomer	ΔH relative to the lowest isomer listed (kcal/mol)
CC/C=N/OC(=O)CC(N)=O	0.0
CC/C=N\OC(=O)CC(N)=O	1.3

C12H15NO4 (±0.7 kcal/mol):

isomer	ΔH relative to the lowest isomer listed (kcal/mol)
CC(=O)OCOC(=O)NCCc1ccccc1	0.0
COC(=O)COC(=O)[C@H](N)Cc1ccccc1	15.2
COC(=O)c1cc(OC(C)=O)cc(N(C)C)c1	21.2
O=CC[C@H](CCCO)c1ccc([N+](=O)[O-])cc1	92.6
O=[N+]([O-])c1ccc([C@H](O)[C@H](O)CC2CC2)cc1	104.3